## Electron affinities of radicals, computed (isolated molecules, 298.15 K, from a machine-learned potential, ±0.4 kcal/mol)

radical: anion; electron affinity (kcal/mol)
CN(C)CN=CCC[O]: CN(C)CN=CCC[O-]; 50.9
CN=CB([O])O: CN=CB([O-])O; 69.9